Geometry, computed (isolated molecules, Å, at the energy minimum)

**C=C[C@H](N/C=C/[C@H]1CO1)S(C)(=O)=O, C8H13NO3S**

Rotational constants (GHz): 1.505, 0.329, 0.300

26
C=C[C@H](N/C=C/[C@H]1CO1)S(C)(=O)=O
H -0.833 -2.335 4.745
O 1.087 3.038 -1.692
H 0.579 1.384 0.352
N -1.035 0.172 -0.334
H -1.814 0.815 -0.387
C 2.592 0.197 -0.961
C -0.142 -1.188 1.493
O -1.361 2.764 -1.346
S -0.081 2.210 -1.693
C -1.034 -1.775 3.841
H -1.337 -0.743 3.964
H 3.328 -0.469 -1.384
C -0.236 1.434 -3.269
H 0.889 -0.905 1.325
H -0.537 2.225 -3.952
C 1.291 -0.064 -1.067
C 0.221 0.847 -0.539
C -1.141 -0.710 0.742
O -1.758 -2.494 2.838
H 0.272 -3.019 2.611
H 0.724 1.019 -3.559
H 2.947 1.088 -0.461
H -1.005 0.669 -3.205
H 0.932 -0.952 -1.574
H -2.152 -1.044 0.936
C -0.395 -2.163 2.578

**C=C[C@H](N/C=C\[C@H]1CO1)S(C)(=O)=O, C8H13NO3S**

Rotational constants (GHz): 1.032, 0.533, 0.455

26
C=C[C@H](N/C=C\[C@H]1CO1)S(C)(=O)=O
C 2.363 -0.235 1.696
H 1.375 -0.328 3.673
C 1.211 -0.219 2.609
S -1.879 0.854 -0.264
H -1.852 -3.513 -1.760
H -0.234 -2.914 -1.091
C -1.632 -1.433 -1.643
H 3.208 1.125 0.210
N 0.400 -0.556 -0.597
H -0.910 2.780 -1.228
C -0.804 -0.235 -1.279
O 1.515 -1.390 1.839
H -1.639 3.054 0.376
H -0.584 0.360 -2.170
H 0.298 -1.104 0.248
C 1.465 0.327 -0.587
C -1.010 2.394 -0.217
H 0.303 0.291 2.308
O -3.108 1.063 -0.977
H 1.567 0.914 -1.492
C -1.214 -2.686 -1.484
C 2.374 0.463 0.392
O -1.894 0.322 1.071
H 3.338 -0.372 2.149
H -2.614 -1.217 -2.040
H -0.042 2.254 0.257

**C=C[C@H](N/C=C\[C@@H]1CO1)S(C)(=O)=O, C8H13NO3S**

Rotational constants (GHz): 1.321, 0.410, 0.383

26
C=C[C@H](N/C=C\[C@@H]1CO1)S(C)(=O)=O
O -2.487 0.823 0.111
H -2.568 2.465 -1.213
H -0.741 -0.225 -0.228
H 2.659 -1.307 -2.383
H -0.307 3.441 -0.204
C 0.366 1.474 -0.228
H -0.008 -0.993 3.427
O 2.305 -3.094 -0.274
C -2.868 1.961 0.888
H -2.379 2.038 1.851
H 0.919 -1.020 -2.739
C 0.056 -0.703 2.389
H 1.841 -1.762 2.036
N 0.205 0.104 -0.373
S 1.233 -2.286 -0.781
H 2.197 -0.310 0.007
H 1.647 -2.630 -3.023
C -2.052 2.121 -0.322
C 1.069 -1.119 1.633
C 1.213 -0.752 0.182
O -0.105 -2.797 -0.819
C -0.602 2.402 -0.240
H -3.925 2.189 0.859
C 1.661 -1.737 -2.404
H -0.728 -0.072 1.993
H 1.398 1.792 -0.145

**C=C[C@H](N/C=C/[C@@H]1CO1)c1ccc(C#N)cc1, C14H14N2O**

Rotational constants (GHz): 0.492, 0.331, 0.221

31
C=C[C@H](N/C=C/[C@@H]1CO1)c1ccc(C#N)cc1
C 1.202 0.195 -4.410
C 0.140 -0.942 -2.515
C 1.748 -1.925 1.533
N 1.289 0.388 -5.548
H 1.180 0.108 1.747
C 0.877 -0.506 -0.262
H -0.566 -1.698 2.462
C -1.469 -0.061 1.729
C -2.463 2.128 1.272
H -0.472 1.478 0.662
C 1.824 0.390 -0.751
N -0.539 -1.091 1.659
H 2.673 1.320 -2.494
H -0.702 -1.858 -0.766
C -1.362 1.160 1.189
H -2.380 -0.337 2.248
H -3.362 1.781 1.772
H -1.876 3.304 -0.492
C 1.094 -0.044 -3.000
H -3.586 3.628 0.097
H 2.154 -3.919 2.037
H 0.367 -3.481 1.938
H 2.469 0.919 -0.061
C 0.038 -1.172 -1.153
O -2.102 3.479 1.614
C 1.399 -3.168 1.858
C 0.807 -0.788 1.231
H 2.797 -1.675 1.429
H -0.514 -1.450 -3.210
C -2.606 3.216 0.303
C 1.940 0.623 -2.114

**C=C[C@H](N/C=C\[C@@H]1CO1)c1ccc(C#N)cc1, C14H14N2O**

Rotational constants (GHz): 0.743, 0.244, 0.196

31
C=C[C@H](N/C=C\[C@@H]1CO1)c1ccc(C#N)cc1
H -0.105 0.489 -4.953
H 2.236 0.501 1.318
C -1.614 2.370 1.210
C 0.682 -1.187 -3.737
C 2.364 -1.404 2.202
C -0.545 0.205 1.152
H 1.937 -2.394 2.300
C 1.802 -0.488 1.417
H 3.257 -1.188 2.770
C -2.492 1.910 2.191
C 0.265 0.199 -3.979
H 0.212 -1.752 0.815
C 0.537 -0.719 0.636
C -3.495 2.787 2.722
N 0.757 -0.462 -0.781
C 1.704 -1.236 -1.436
H 0.034 1.869 -0.067
O -0.589 -0.700 -3.260
C -1.427 -0.245 2.133
H -0.101 -0.387 -1.313
C 1.707 -1.558 -2.740
H -1.354 -1.263 2.492
H -1.695 3.388 0.856
H 2.541 -2.137 -3.109
H 0.707 0.982 -3.374
H -3.084 0.246 3.412
N -4.304 3.496 3.151
H 0.578 -1.873 -4.570
C -0.646 1.518 0.696
C -2.398 0.596 2.655
H 2.525 -1.562 -0.811

**C=C[C@H](N/C=C/[C@@H]1CO1)c1ccc(Cl)cc1, C13H14ClNO**

Rotational constants (GHz): 0.490, 0.303, 0.211

30
C=C[C@H](N/C=C/[C@@H]1CO1)c1ccc(Cl)cc1
C 0.227 -3.975 1.089
C -2.538 2.824 -1.053
C 2.767 0.977 -0.175
H -2.826 3.855 -1.204
O -1.176 -4.010 0.824
C -1.125 -0.543 1.776
C 1.468 1.091 0.306
H -1.686 0.414 -0.637
C 2.971 0.698 -1.519
H 3.615 1.095 0.483
C 0.380 0.928 -0.546
H 2.079 0.313 -3.429
H -0.233 0.522 -2.562
H -1.431 -0.687 2.806
H 0.593 -4.767 1.730
H -0.392 -1.491 0.026
C -1.505 2.500 -0.278
H -0.926 3.269 0.222
H 1.293 1.289 1.354
H 0.846 -3.730 0.235
H -1.876 1.322 1.827
C 1.900 0.533 -2.387
N -1.162 0.783 1.366
C -0.653 -2.942 1.636
H -3.117 2.064 -1.561
C -0.711 -1.594 1.055
Cl 4.587 0.544 -2.123
H -0.931 -3.020 2.682
C -1.048 1.088 -0.050
C 0.608 0.651 -1.891